Computed conformers (gas phase, atoms numbered as in the SMILES, hydrogens last, from a machine-learned potential, ±0.004 eV):

C=C(/C=C\C(=O)O)C(C)=O:

conformer: shape | energy above the lowest (eV)
- 1: C1-C2-C3-C4 139°; C3-C4-C5-O6 -13°; C4-C5-O7-H15 180°; C1-C2-C8-C9 -33° | 0.000
- 2: C1-C2-C3-C4 -42°; C3-C4-C5-O6 12°; C4-C5-O7-H15 180°; C1-C2-C8-C9 6° | 0.011
- 3: C1-C2-C3-C4 128°; C3-C4-C5-O6 4°; C4-C5-O7-H15 179°; C1-C2-C8-C9 153° | 0.069
- 4: C1-C2-C3-C4 -49°; C3-C4-C5-O6 162°; C4-C5-O7-H15 -178°; C1-C2-C8-C9 6° | 0.075

C=C(/C=C/C(=O)O)C1CC1:

- 1: C1-C2-C3-C4 -177°; C3-C4-C5-O6 1°; C4-C5-O7-H15 180°; C1-C2-C8-C9 27° | 0.000
- 2: C1-C2-C3-C4 178°; C3-C4-C5-O6 179°; C4-C5-O7-H15 180°; C1-C2-C8-C9 -99° | 0.014
- 3: C1-C2-C3-C4 -35°; C3-C4-C5-O6 0°; C4-C5-O7-H15 -180°; C1-C2-C8-C9 -22° | 0.131
- 4: C1-C2-C3-C4 -36°; C3-C4-C5-O6 -180°; C4-C5-O7-H15 180°; C1-C2-C8-C9 -93° | 0.143
- 5: C1-C2-C3-C4 -31°; C3-C4-C5-O6 1°; C4-C5-O7-H15 -180°; C1-C2-C8-C9 97° | 0.144

C=C(/C=C/C(=O)O)CC:

- 1: C1-C2-C3-C4 -180°; C3-C4-C5-O6 0°; C4-C5-O7-H14 -180°; C1-C2-C8-C9 0° | 0.000
- 2: C1-C2-C3-C4 -180°; C3-C4-C5-O6 -180°; C4-C5-O7-H14 -180°; C1-C2-C8-C9 0° | 0.014
- 3: C1-C2-C3-C4 177°; C3-C4-C5-O6 0°; C4-C5-O7-H14 -180°; C1-C2-C8-C9 103° | 0.014
- 4: C1-C2-C3-C4 -177°; C3-C4-C5-O6 180°; C4-C5-O7-H14 -180°; C1-C2-C8-C9 -103° | 0.028
- 5: C1-C2-C3-C4 35°; C3-C4-C5-O6 0°; C4-C5-O7-H14 180°; C1-C2-C8-C9 -117° | 0.118

C=C(/C=C/C(=O)O)CC#N:

- 1: C1-C2-C3-C4 -180°; C3-C4-C5-O6 0°; C4-C5-O7-H15 180°; C1-C2-C8-C9 0° | 0.000
- 2: C1-C2-C3-C4 180°; C3-C4-C5-O6 -180°; C4-C5-O7-H15 180°; C1-C2-C8-C9 0° | 0.016
- 3: C1-C2-C3-C4 -179°; C3-C4-C5-O6 1°; C4-C5-O7-H15 -180°; C1-C2-C8-C9 -114° | 0.043
- 4: C1-C2-C3-C4 179°; C3-C4-C5-O6 177°; C4-C5-O7-H15 180°; C1-C2-C8-C9 113° | 0.069
- 5: C1-C2-C3-C4 -33°; C3-C4-C5-O6 0°; C4-C5-O7-H15 180°; C1-C2-C8-C9 0° | 0.129

C=C(/C=C\C(=O)O)CC(=O)O:

- 1: C1-C2-C3-C4 177°; C3-C4-C5-O6 -12°; C4-C5-O7-H16 180°; C1-C2-C8-C9 116°; C2-C8-C9-O10 -2° | 0.000
- 2: C1-C2-C3-C4 -169°; C3-C4-C5-O6 20°; C4-C5-O7-H16 -177°; C1-C2-C8-C9 69°; C2-C8-C9-O10 -91°; hydrogen bond O11-H···O6 1.76 Å | 0.044
- 3: C1-C2-C3-C4 -110°; C3-C4-C5-O6 -5°; C4-C5-O7-H16 -180°; C1-C2-C8-C9 -118°; C2-C8-C9-O10 -7° | 0.046
- 4: C1-C2-C3-C4 179°; C3-C4-C5-O6 1°; C4-C5-O7-H16 -180°; C1-C2-C8-C9 108°; C2-C8-C9-O10 -175° | 0.071
- 5: C1-C2-C3-C4 60°; C3-C4-C5-O6 23°; C4-C5-O7-H16 -178°; C1-C2-C8-C9 -114°; C2-C8-C9-O10 -158°; hydrogen bond O11-H···O6 1.89 Å | 0.074

C=C(/C=C/C(=O)O)Cc1ccccc1:

- 1: C1-C2-C3-C4 180°; C3-C4-C5-O6 0°; C4-C5-O7-H19 -180°; C1-C2-C8-C9 0°; C2-C8-C9-C10 -89° | 0.000
- 2: C1-C2-C3-C4 -180°; C3-C4-C5-O6 1°; C4-C5-O7-H19 180°; C1-C2-C8-C9 -110°; C2-C8-C9-C10 -136° | 0.006
- 3: C1-C2-C3-C4 -180°; C3-C4-C5-O6 -178°; C4-C5-O7-H19 -179°; C1-C2-C8-C9 -110°; C2-C8-C9-C10 -134° | 0.024
- 4: C1-C2-C3-C4 -35°; C3-C4-C5-O6 1°; C4-C5-O7-H19 180°; C1-C2-C8-C9 1°; C2-C8-C9-C10 -92° | 0.130
- 5: C1-C2-C3-C4 -35°; C3-C4-C5-O6 0°; C4-C5-O7-H19 -180°; C1-C2-C8-C9 119°; C2-C8-C9-C10 -76° | 0.132